Conformers, calculated (isolated molecules, atoms numbered as in the SMILES, hydrogens last, machine-learned potential, ±0.004 eV)

**O=C/C(CC(=O)O)=N\O**

conformer	shape	ΔE (eV)
1	O1-C2-C3-C4 10°; C2-C3-C4-C5 67°; C3-C4-C5-O6 11°; C4-C5-O7-H13 -179°; C3-N8-O9-H14 -178°	0.000
2	O1-C2-C3-C4 -2°; C2-C3-C4-C5 -63°; C3-C4-C5-O6 157°; C4-C5-O7-H13 -179°; C3-N8-O9-H14 180°	0.041
3	O1-C2-C3-C4 -179°; C2-C3-C4-C5 60°; C3-C4-C5-O6 -12°; C4-C5-O7-H13 179°; C3-N8-O9-H14 -1°; hydrogen bond O9-H···O1 1.71 Å	0.052
4	O1-C2-C3-C4 -11°; C2-C3-C4-C5 78°; C3-C4-C5-O6 115°; C4-C5-O7-H13 2°; C3-N8-O9-H14 179°; hydrogen bond O7-H···O1 1.86 Å	0.109

**O=C/C(C[C@H]1CO1)=N/O**

conformer	shape	ΔE (eV)
1	O1-C2-C3-C4 1°; C2-C3-C4-C5 -94°; C3-C4-C5-C6 90°; C3-N8-O9-H16 179°	0.000
2	O1-C2-C3-C4 -7°; C2-C3-C4-C5 -92°; C3-C4-C5-C6 -33°; C3-N8-O9-H16 178°	0.035
3	O1-C2-C3-C4 5°; C2-C3-C4-C5 108°; C3-C4-C5-C6 -137°; C3-N8-O9-H16 -179°	0.035
4	O1-C2-C3-C4 -2°; C2-C3-C4-C5 -71°; C3-C4-C5-C6 -142°; C3-N8-O9-H16 -179°	0.040

**O=C/C(C[C@H]1CO1)=N\O**

conformer	shape	ΔE (eV)
1	O1-C2-C3-C4 177°; C2-C3-C4-C5 -74°; C3-C4-C5-C6 -35°; C3-N8-O9-H16 1°; hydrogen bond O9-H···O1 1.71 Å	0.000
2	O1-C2-C3-C4 -4°; C2-C3-C4-C5 -80°; C3-C4-C5-C6 94°; C3-N8-O9-H16 -180°	0.010
3	O1-C2-C3-C4 -22°; C2-C3-C4-C5 -79°; C3-C4-C5-C6 -45°; C3-N8-O9-H16 180°	0.020
4	O1-C2-C3-C4 -1°; C2-C3-C4-C5 72°; C3-C4-C5-C6 90°; C3-N8-O9-H16 179°	0.022
5	O1-C2-C3-C4 0°; C2-C3-C4-C5 177°; C3-C4-C5-C6 96°; C3-N8-O9-H16 180°	0.045